## Conformers of CC(C)[C@H]1CC[C@H]1CN, calculated (isolated molecules, atoms numbered as in the SMILES, hydrogens last, from a machine-learned potential, ±0.4 kJ/mol)

| conformer | shape | energy above the lowest (kJ/mol) |
| --- | --- | --- |
| 1 | C1-C2-C4-C5 -176°; C6-C7-C8-N9 -74°; C7-C8-N9-H25 57° | 0.0 |
| 2 | C1-C2-C4-C5 176°; C6-C7-C8-N9 178°; C7-C8-N9-H25 -179° | 3.5 |
| 3 | C1-C2-C4-C5 -179°; C6-C7-C8-N9 40°; C7-C8-N9-H25 -167° | 7.2 |
| 4 | C1-C2-C4-C5 64°; C6-C7-C8-N9 -64°; C7-C8-N9-H25 62° | 8.5 |
| 5 | C1-C2-C4-C5 66°; C6-C7-C8-N9 -169°; C7-C8-N9-H25 180° | 10.0 |